## Proton affinities, calculated (gas phase, 298.15 K, ±0.02 eV)

### CSc1cncc(OC(C)=O)c1

ion formed: atom; proton affinity (eV)
- CSc1c[nH+]cc(OC(C)=O)c1: N; 9.801
- C[SH+]c1cncc(OC(C)=O)c1: S; 8.566
- CSc1cncc(OC(C)=[OH+])c1: O; 8.530

### CSc1cncc(S(C)(=O)=O)c1

- CSc1c[nH+]cc(S(C)(=O)=O)c1: N; 9.419
- CSc1cncc(S(C)(=O)=[OH+])c1: O; 8.426
- C[SH+]c1cncc(S(C)(=O)=O)c1: S; 8.205

### CSc1cncc([N+](=O)[O-])c1

- CSc1c[nH+]cc([N+](=O)[O-])c1: N; 9.212
- C[SH+]c1cncc([N+](=O)[O-])c1: S; 8.017

### Cc1cncc(-c2ccccc2)c1

- Cc1c[nH+]cc(-c2ccccc2)c1: N; 9.945

### Cc1cncc(Br)c1

- Cc1c[nH+]cc(Br)c1: N; 9.558

### Cc1cncc(C(=O)O)c1

- Cc1c[nH+]cc(C(=O)O)c1: N; 9.591
- Cc1cncc(C(O)=[OH+])c1: O; 8.388